Computed conformers (gas phase, atoms numbered as in the SMILES, hydrogens last, ±0.4 kJ/mol)

O=C(O[C@@H]1CCCC[C@@H]1CO)[C@H]1Cc2cccnc2C1

{"conformer": "1", "shape": "O1-C2-O3-C4 -2°; C2-O3-C4-C5 -141°; C8-C9-C10-O11 175°; C9-C10-O11-H33 78°; O1-C2-C12-C13 7°; O3 on C4 axial; C10 on C9 equatorial; hydrogen bond O11-H···O1 1.98 Å", "delta_e_kj_per_mol": 0.0}
{"conformer": "2", "shape": "O1-C2-O3-C4 14°; C2-O3-C4-C5 -86°; C8-C9-C10-O11 -172°; C9-C10-O11-H33 155°; O1-C2-C12-C13 154°; O3 on C4 axial; C10 on C9 equatorial", "delta_e_kj_per_mol": 1.7}
{"conformer": "3", "shape": "O1-C2-O3-C4 -4°; C2-O3-C4-C5 -77°; C8-C9-C10-O11 -46°; C9-C10-O11-H33 -56°; O1-C2-C12-C13 150°; O3 on C4 axial; C10 on C9 equatorial", "delta_e_kj_per_mol": 12.6}
{"conformer": "4", "shape": "O1-C2-O3-C4 1°; C2-O3-C4-C5 -82°; C8-C9-C10-O11 180°; C9-C10-O11-H33 -67°; O1-C2-C12-C13 -67°; O3 on C4 axial; C10 on C9 equatorial", "delta_e_kj_per_mol": 14.3}
{"conformer": "5", "shape": "O1-C2-O3-C4 1°; C2-O3-C4-C5 -79°; C8-C9-C10-O11 -50°; C9-C10-O11-H33 -47°; O1-C2-C12-C13 144°; O3 on C4 axial; C10 on C9 equatorial", "delta_e_kj_per_mol": 16.8}

O=C(O[C@@H]1CCCC[C@@H]2CCNCC[C@@H]21)c1ccccc1Cl

{"conformer": "1", "shape": "O1-C2-O3-C4 -5°; C2-O3-C4-C5 -76°; O1-C2-C16-C17 -38°", "delta_e_kj_per_mol": 0.0}
{"conformer": "2", "shape": "O1-C2-O3-C4 -3°; C2-O3-C4-C5 -85°; O1-C2-C16-C17 140°", "delta_e_kj_per_mol": 0.2}
{"conformer": "3", "shape": "O1-C2-O3-C4 3°; C2-O3-C4-C5 -150°; O1-C2-C16-C17 45°", "delta_e_kj_per_mol": 2.0}
{"conformer": "4", "shape": "O1-C2-O3-C4 1°; C2-O3-C4-C5 -155°; O1-C2-C16-C17 142°", "delta_e_kj_per_mol": 2.7}
{"conformer": "5", "shape": "O1-C2-O3-C4 -5°; C2-O3-C4-C5 -79°; O1-C2-C16-C17 -38°", "delta_e_kj_per_mol": 8.5}

O=C(O[C@@H]1CCCC[C@@H]2CCNCC[C@H]21)c1ccccc1Cl

{"conformer": "1", "shape": "O1-C2-O3-C4 -3°; C2-O3-C4-C5 -82°; O1-C2-C16-C17 -33°", "delta_e_kj_per_mol": 0.0}
{"conformer": "2", "shape": "O1-C2-O3-C4 -5°; C2-O3-C4-C5 -85°; O1-C2-C16-C17 -40°", "delta_e_kj_per_mol": 2.1}
{"conformer": "3", "shape": "O1-C2-O3-C4 2°; C2-O3-C4-C5 -125°; O1-C2-C16-C17 28°", "delta_e_kj_per_mol": 3.1}
{"conformer": "4", "shape": "O1-C2-O3-C4 1°; C2-O3-C4-C5 -147°; O1-C2-C16-C17 -147°", "delta_e_kj_per_mol": 7.2}
{"conformer": "5", "shape": "O1-C2-O3-C4 -1°; C2-O3-C4-C5 63°; O1-C2-C16-C17 -29°", "delta_e_kj_per_mol": 9.3}

O=C(O[C@@H]1CCCC[C@H]2CCNCC[C@@H]21)c1ccccc1Cl

{"conformer": "1", "shape": "O1-C2-O3-C4 0°; C2-O3-C4-C5 -86°; O1-C2-C16-C17 25°", "delta_e_kj_per_mol": 0.0}
{"conformer": "2", "shape": "O1-C2-O3-C4 -4°; C2-O3-C4-C5 -81°; O1-C2-C16-C17 -35°", "delta_e_kj_per_mol": 1.2}
{"conformer": "3", "shape": "O1-C2-O3-C4 1°; C2-O3-C4-C5 -108°; O1-C2-C16-C17 31°", "delta_e_kj_per_mol": 1.2}
{"conformer": "4", "shape": "O1-C2-O3-C4 -1°; C2-O3-C4-C5 -88°; O1-C2-C16-C17 139°", "delta_e_kj_per_mol": 4.8}
{"conformer": "5", "shape": "O1-C2-O3-C4 3°; C2-O3-C4-C5 -129°; O1-C2-C16-C17 -144°", "delta_e_kj_per_mol": 5.4}